## Calculated binding of pairs of molecules (gas phase, best geometry found, against the relaxed molecules far apart, ±0.4 kJ/mol)

pair                               binding energy (kJ/mol)  closest contact
C[Si](C)(C)CS with COC=O           18                       H···O 2.45 Å
CC(=O)O with Clc1ccccc1            18                       H···C 2.50 Å
C=CCC1CC1 with C1CO1               14                       H···H 2.40 Å
O=C(O)/C=C/O with O=c1cccc[nH]1    55                       H···O 1.65 Å
C#CB(O)O with C=O                  30                       H···O 1.85 Å
O=C/C=C/CCl with CNC(C)=O          27                       O···H 2.06 Å
CC(=O)[O-] with C1CCCC1            37                       O···H 2.43 Å
CC[C@@H](C)[SiH3] with Clc1ccccc1  19                       H···C 2.83 Å